Electron affinities of radicals, calculated (gas phase, 298.15 K, from a machine-learned potential, ±0.5 kcal/mol)

radical: anion; electron affinity (kcal/mol)
CN(C)CCC[CH]C#N: CN(C)CCC[CH-]C#N; 31.8
C=C(C)C([NH])(O)COC: C=C(C)C([NH-])(O)COC; 38.4
C=C(C)C(N)([O])COC: C=C(C)C(N)([O-])COC; 53.8